Calculated reaction enthalpies from bond strengths (gas phase, 298.15 K, bond dissociation enthalpies in kJ/mol, machine-learned potential, ±2 kJ/mol)

CC(=O)NC1CC(C)C(=O)O1 + OO → CC1CC(O)OC1=O + CC(=O)NO
Broken: C-N in CC(=O)NC1CC(C)C(=O)O1 404.7, O-O in OO 209.5
Formed: C-O in CC1CC(O)OC1=O 422.4, N-O in CC(=O)NO 294.1
ΔH = 614.2 - 716.5 = -102.3 kJ/mol